Electron affinities of radicals, calculated (gas phase, 298.15 K, from a machine-learned potential, ±0.4 kcal/mol):

radical: anion, electron affinity (kcal/mol)
[O]Nc1ncon1: [O-]Nc1ncon1, 33.8
O[N]c1ncon1: O[N-]c1ncon1, 46.7
[O]Nc1nn[nH]n1: [O-]Nc1nn[nH]n1, 29.5
O[N]c1nn[nH]n1: O[N-]c1nn[nH]n1, 41.8
ONC1=N[N]N=N1: ONc1nn[n-]n1, 82.6
O[N]c1nncnc1O: O[N-]c1nncnc1O, 61.6
[O]c1ncnnc1NO: [O-]c1ncnnc1NO, 80.9
[O]Nc1nncs1: [O-]Nc1nncs1, 41.5
O[N]c1nncs1: O[N-]c1nncs1, 52.8
[O]Nc1nnn[nH]1: [O-]Nc1nnn[nH]1, 45.6
O[N]c1nnn[nH]1: O[N-]c1nnn[nH]1, 53.3
ONC1=NN=N[N]1: ONc1nnn[n-]1, 82.6
[O]Nc1nnns1: [O-]Nc1nnns1, 54.1
O[N]c1nnns1: O[N-]c1nnns1, 66.7
[O]Nc1nnsc1Cl: [O-]Nc1nnsc1Cl, 34.6
O[N]c1nnsc1Cl: O[N-]c1nnsc1Cl, 45.1
[O]Nc1nnsn1: [O-]Nc1nnsn1, 41.3
O[N]c1nnsn1: O[N-]c1nnsn1, 56.0
[O]c1[nH]c(Sc2cc(Cl)ccc2F)cc1CN=Cn1cncn1: [O-]c1[nH]c(Sc2cc(Cl)ccc2F)cc1CN=Cn1cncn1, 57.9
OC1=C(CN=Cn2cncn2)C=C(Sc2cc(Cl)ccc2F)[N]1: Oc1[n-]c(Sc2cc(Cl)ccc2F)cc1CN=Cn1cncn1, 66.3
[O]c1cc(CSc2ccccc2Cl)cc2nncnc12: [O-]c1cc(CSc2ccccc2Cl)cc2nncnc12, 70.5
[O]c1cc(Cl)[nH]c1Cl: [O-]c1cc(Cl)[nH]c1Cl, 44.9
OC1=C(Cl)[N]C(Cl)=C1: Oc1cc(Cl)[n-]c1Cl, 57.8